Distorted molecules, calculated positions (Å) and forces (eV/Å, ±0.009). Atoms in the order of the SMILES, hydrogens last

CC(=O)NC1=CCCS1(=O)=O

Energy above the relaxed shape: 8.976 eV

20
positions, forces
C -0.636 2.020 2.803 -5.102 6.644 -3.920
C -1.006 1.040 1.675 10.870 8.112 4.025
O -1.983 0.594 1.451 -10.742 -5.485 -2.280
N 0.109 0.973 0.897 2.962 -2.654 -3.633
C 0.044 -0.010 -0.138 1.049 -2.659 -3.322
C -0.946 -0.929 -0.734 4.490 4.976 4.593
C -0.495 -1.864 -1.674 -4.685 3.264 -5.201
C 0.849 -1.716 -1.874 11.863 -2.408 -3.370
S 1.756 -0.226 -1.269 -8.192 -2.446 7.844
O 1.581 0.869 -2.048 0.996 4.697 -5.402
O 2.742 -0.292 -0.254 2.430 -1.110 -0.349
H -1.772 2.866 3.038 3.253 -3.106 -0.189
H -0.294 1.505 3.549 1.594 -2.437 4.910
H 0.050 2.884 2.514 -0.527 -1.670 0.079
H 1.159 1.281 1.043 -3.329 -0.583 0.301
H -1.708 -0.869 -0.082 -3.615 -0.766 1.011
H -0.848 -1.133 -2.951 0.115 -1.779 2.401
H -1.062 -2.747 -1.888 0.386 -0.644 0.295
H 1.531 -1.670 -3.051 -2.726 -0.679 2.831
H 1.516 -2.488 -1.333 -1.087 0.734 -0.623

Bond to hydrogen, length, relaxed length, force on H away from its neighbour:
C1–H12 1.436 1.085 -4.435
C1–H13 0.969 1.089 5.639
C1–H14 1.140 1.088 -1.602
N4–H15 1.104 1.007 -3.289
C6–H16 1.005 1.077 3.352
C7–H17 1.513 1.091 -2.912
C7–H18 1.071 1.088 0.268
C8–H19 1.361 1.087 -3.837
C8–H20 1.155 1.087 -1.410

C/C=C/C(=O)CC(=O)O

Energy above the relaxed shape: 1.550 eV

17
positions, forces
C 2.077 -2.341 -0.369 -4.292 -0.666 -2.267
C 0.945 -1.319 -0.302 -0.121 -0.166 1.831
C 1.053 -0.014 0.026 4.587 -1.437 -0.944
C 0.072 0.928 0.210 -0.094 8.614 0.570
O 0.487 2.261 0.378 -1.987 -6.375 -0.655
C -1.381 0.604 0.111 0.297 -1.122 -0.091
C -2.504 1.607 0.277 4.291 3.237 0.830
O -3.620 1.299 0.202 -2.791 -0.570 -0.190
O -2.063 2.911 0.591 -1.214 -1.789 -0.623
H 1.886 -3.144 0.328 0.158 0.042 0.462
H 1.833 -2.824 -1.366 0.953 0.282 0.842
H 3.022 -1.953 -0.340 2.230 0.937 0.131
H -0.063 -1.708 -0.254 -0.054 -0.423 -0.440
H 2.115 0.377 0.026 -1.380 -0.147 0.272
H -1.497 0.105 -0.871 -0.254 0.058 0.568
H -1.544 -0.142 0.904 -0.247 -0.100 -0.394
H -1.083 2.954 0.501 -0.081 -0.376 0.097

Bond to hydrogen, length, relaxed length, force on H away from its neighbour:
C1–H10 1.080 1.090 0.239
C1–H11 1.134 1.090 -1.065
C1–H12 1.022 1.086 2.422
C2–H13 1.082 1.084 0.183
C3–H14 1.132 1.083 -1.346
C6–H15 1.108 1.090 -0.503
C6–H16 1.101 1.091 -0.179
O9–H17 0.985 0.980 -0.106

C[S@@](=O)C=C(C1CC1)C1CC1

Energy above the relaxed shape: 9.979 eV

25
positions, forces
C -1.212 -2.319 -2.557 11.086 10.554 1.974
S -1.176 -2.401 -0.773 1.547 0.908 2.429
O -0.536 -3.686 -0.340 -0.669 0.024 -0.829
C 0.232 -1.228 -0.425 -6.000 2.669 1.068
C -0.042 0.060 0.047 7.168 -1.937 -2.560
C -1.145 0.508 0.653 -5.723 2.204 -0.564
C -1.188 1.510 1.650 -9.429 1.137 -0.113
C -1.842 2.020 0.191 15.633 -1.266 3.597
C 1.168 0.984 0.209 1.276 -15.371 3.507
C 2.630 0.262 0.297 -0.608 0.668 -0.014
C 2.073 0.465 1.625 7.396 14.140 -10.039
H -0.093 -2.531 -2.838 -2.206 -0.102 0.099
H -1.380 -1.227 -2.951 -0.283 -2.228 0.904
H -1.792 -2.965 -2.733 -8.149 -8.836 -3.530
H 0.994 -1.488 -1.010 3.326 -0.835 -1.777
H -2.022 -0.017 0.460 -1.228 -1.721 0.743
H -0.479 2.004 2.123 3.700 2.075 1.247
H -2.190 1.587 2.350 2.680 -1.046 -1.400
H -2.663 2.248 -0.173 -8.029 1.235 -2.482
H -0.861 2.602 -0.339 -3.132 -1.405 1.165
H 1.371 1.842 0.115 1.265 12.036 -1.622
H 2.771 -0.785 0.103 -0.093 -0.122 -0.833
H 3.475 0.930 0.000 -0.865 -0.828 0.340
H 1.631 0.091 2.252 -8.247 -8.839 10.830
H 2.385 1.583 2.262 -0.417 -3.115 -2.144

Bond to hydrogen, length, relaxed length, force on H away from its neighbour:
C1–H12 1.173 1.089 -2.110
C1–H13 1.173 1.088 -2.337
C1–H14 0.886 1.088 12.481
C4–H15 0.995 1.085 3.809
C6–H16 1.040 1.080 1.766
C7–H17 0.985 1.078 4.302
C7–H18 1.225 1.078 -3.059
C8–H19 0.927 1.079 8.393
C8–H20 1.258 1.079 -3.584
C9–H21 0.887 1.083 12.108
C10–H22 1.074 1.078 0.257
C10–H23 1.117 1.078 -1.240
C11–H24 0.853 1.079 16.101
C11–H25 1.324 1.080 -3.760